Computed isomers (isolated molecules, 298.15 K, machine-learned potential, ±0.3 kcal/mol)

C4H6BrNO2:

isomer	ΔH relative to the lowest isomer listed (kcal/mol)
O=NOC/C=C/CBr	72.4
O=C(O)C/N=C/CBr	0.0
O=[N+]([O-])C/C=C/CBr	71.2

C11H11F2NO:

isomer	ΔH relative to the lowest isomer listed (kcal/mol)
Cc1ccc(CC(=O)/N=C/C(F)F)cc1	0.0
Cc1ccc(CC(=O)/N=C\C(F)F)cc1	1.4

C13H23NS2:

isomer	ΔH relative to the lowest isomer listed (kcal/mol)
C1CNCC[C@@]23CSCC[C@@H]2SCC[C@@H]3C1	2.0
C1CNCC[C@@]23CSCC[C@H]2SCC[C@@H]3C1	0.3
C1CNCC[C@@]23CSCC[C@@H]2SCC[C@H]3C1	0.8
C1CNCC[C@@]23CSCC[C@H]2SCC[C@H]3C1	0.0